Calculated isomers of C12H12O4 (gas phase, 298.15 K, ±0.7 kcal/mol)

isomer	relative enthalpy (kcal/mol)
COC(=O)[C@H]1C[C@H](c2ccccc2)OC1=O	7.0
C=CCOC(=O)c1cccc(C(=O)OC)c1	20.4
O=C(O)C/C=C/c1cccc(CC(=O)O)c1	0.0